Distorted molecules: calculated forces (eV/Å, ±0.009) and positions (Å); atoms in the order of the SMILES, hydrogens last

CC(=O)N/C=C/CCN

Energy above the relaxed shape: 3.48 eV

atom Fx Fy Fz x y z
C1 -0.63 3.03 -3.36 -0.51 -0.35 -3.90
C2 2.82 -2.01 5.10 0.18 -0.57 -2.70
O3 -2.87 1.79 -1.53 1.31 -1.12 -2.51
N4 4.25 -1.90 -0.60 -0.57 -0.22 -1.55
C5 -4.69 3.07 3.31 0.08 -0.64 -0.34
C6 3.20 -2.46 -0.66 -0.63 -0.27 0.83
C7 2.21 -2.89 -1.05 -0.07 -0.51 2.25
C8 7.73 -4.27 1.41 0.20 0.73 3.01
N9 -9.47 6.25 -4.66 1.23 1.55 2.48
H10 0.81 -1.17 -1.16 -0.18 -0.93 -4.70
H11 -1.52 -0.26 0.33 -1.54 -0.51 -3.80
H12 0.08 -1.07 0.73 -0.42 0.72 -4.28
H13 -1.07 0.24 -0.06 -1.53 -0.04 -1.56
H14 0.50 -0.13 -0.34 1.05 -1.06 -0.34
H15 -0.82 0.65 -0.45 -1.65 0.03 0.82
H16 -2.09 1.25 -0.11 0.97 -1.10 2.17
H17 -0.48 0.06 -0.62 -0.65 -1.17 2.91
H18 -0.76 -0.04 -1.21 0.59 0.48 4.06
H19 -6.76 4.56 0.98 -0.59 1.21 3.13
H20 1.37 -1.31 4.53 0.90 1.88 1.32
H21 8.20 -3.40 -0.57 2.07 1.30 2.39

C=CO[C@@H](/C=C/Cl)OC(C)=O

Energy above the relaxed shape: 11.25 eV

atom Fx Fy Fz x y z
C1 -1.17 -4.89 -1.09 2.16 1.45 -0.50
C2 -6.77 8.03 5.87 1.42 1.91 0.38
O3 6.95 -3.21 -3.57 -0.05 1.68 1.06
C4 -20.67 15.18 2.52 0.01 0.23 0.70
C5 -2.73 5.18 -3.28 -1.08 -0.14 1.84
C6 1.72 -0.89 -0.33 -1.04 -1.22 2.48
Cl7 -3.08 -1.70 3.25 -2.08 -1.74 3.56
O8 -2.83 2.38 -4.21 -0.60 0.11 -0.44
C9 -18.41 22.82 -13.94 -0.42 -1.01 -1.15
C10 2.65 -6.29 2.47 -1.03 -0.85 -2.72
O11 20.04 -25.90 10.83 0.18 -1.73 -0.82
H12 0.06 -3.01 -1.58 1.99 0.47 -0.65
H13 4.39 2.57 -1.66 2.98 1.87 -0.80
H14 0.58 0.10 0.32 1.47 2.96 0.63
H15 16.93 -13.42 4.88 0.56 -0.33 0.91
H16 2.47 -1.01 -0.52 -2.06 0.52 1.95
H17 2.43 -2.49 -0.05 -0.21 -1.76 2.28
H18 0.37 1.79 -1.16 -0.36 -0.20 -3.17
H19 -0.20 3.40 1.70 -0.89 -2.01 -3.26
H20 -2.72 1.37 -0.47 -2.03 -0.77 -2.56

C#CC(=O)CC=O

Energy above the relaxed shape: 0.80 eV

atom Fx Fy Fz x y z
C1 5.13 3.07 0.64 2.56 1.00 0.83
C2 -3.70 -1.47 0.04 1.50 0.51 0.82
C3 2.70 3.90 -8.39 0.20 -0.14 0.78
O4 -3.41 -4.97 6.87 -0.19 -0.81 1.59
C5 -0.99 0.56 2.41 -0.49 -0.03 -0.67
C6 3.34 0.56 -0.48 -1.88 -0.76 -0.66
O7 -1.67 0.57 -0.25 -2.86 -0.21 -1.02
H8 -1.10 -0.99 -0.47 3.47 1.59 1.01
H9 0.08 0.01 -0.40 -0.69 1.04 -0.80
H10 0.05 -0.30 -0.38 0.23 -0.37 -1.38
H11 -0.43 -0.94 0.40 -1.80 -1.79 -0.38

CC(=O)CC(=O)/C=C\[C@@H](O)S(C)(=O)=O

Energy above the relaxed shape: 1.37 eV

atom Fx Fy Fz x y z
C1 0.69 0.30 -0.10 -2.61 1.15 -1.37
C2 5.77 3.94 -0.49 -1.25 0.63 -1.75
O3 -7.01 -5.04 0.55 -0.08 1.48 -1.85
C4 0.36 0.77 -0.04 -1.16 -0.86 -2.06
C5 0.26 -0.09 0.24 -0.21 -1.58 -1.11
O6 -0.06 0.07 -0.11 -0.57 -2.53 -0.47
C7 -0.01 0.02 -0.10 1.19 -1.06 -1.05
C8 -0.04 -0.05 0.03 1.87 -0.87 0.08
C9 0.02 0.03 -0.02 1.33 -1.06 1.46
O10 -0.02 -0.01 0.00 2.40 -1.05 2.36
S11 0.05 0.07 0.04 0.19 0.29 1.91
C12 0.03 -0.02 -0.01 1.01 1.77 1.41
O13 -0.05 -0.03 -0.02 -1.01 0.14 1.12
O14 -0.01 -0.02 -0.02 0.11 0.25 3.34
H15 0.06 -0.02 -0.04 -3.32 0.93 -2.17
H16 -0.04 0.02 0.02 -2.56 2.22 -1.19
H17 0.07 -0.04 0.01 -2.94 0.63 -0.47
H18 -0.05 0.12 0.03 -2.12 -1.35 -2.00
H19 0.03 -0.04 0.00 -0.76 -0.95 -3.07
H20 -0.03 0.01 0.03 1.64 -0.77 -1.99
H21 0.01 0.01 -0.01 2.87 -0.47 0.05
H22 -0.01 -0.02 0.00 0.70 -1.95 1.54
H23 0.00 0.00 0.00 2.03 -1.04 3.25
H24 -0.02 0.00 -0.02 1.01 1.82 0.33
H25 -0.01 0.00 0.01 2.01 1.76 1.84
H26 -0.01 0.01 0.01 0.42 2.58 1.84